Conformers (computed, isolated molecules, atoms numbered as in the SMILES, hydrogens last, ±0.1 kcal/mol)

O=[N+]([O-])/C=C(/O)COc1ccccc1:

conformer	shape	ΔE (kcal/mol)
1	O1-N2-C4-C5 1°; C4-C5-O6-H16 -180°; C4-C5-C7-O8 179°; C5-C7-O8-C9 179°; C7-O8-C9-C10 -180°	0.00
2	O1-N2-C4-C5 175°; C4-C5-O6-H16 180°; C4-C5-C7-O8 -171°; C5-C7-O8-C9 90°; C7-O8-C9-C10 161°	0.68
3	O1-N2-C4-C5 8°; C4-C5-O6-H16 -177°; C4-C5-C7-O8 166°; C5-C7-O8-C9 -87°; C7-O8-C9-C10 -166°	0.69

O=[N+]([O-])/C=C(\O)COc1ccccc1:

conformer	shape	ΔE (kcal/mol)
1	O1-N2-C4-C5 -180°; C4-C5-O6-H16 0°; C4-C5-C7-O8 -1°; C5-C7-O8-C9 178°; C7-O8-C9-C10 -179°; hydrogen bond O6-H···O3 1.69 Å	0.00
2	O1-N2-C4-C5 0°; C4-C5-O6-H16 -1°; C4-C5-C7-O8 -8°; C5-C7-O8-C9 -82°; C7-O8-C9-C10 7°; hydrogen bond O6-H···O1 1.69 Å	0.03
3	O1-N2-C4-C5 180°; C4-C5-O6-H16 1°; C4-C5-C7-O8 -115°; C5-C7-O8-C9 -178°; C7-O8-C9-C10 0°; hydrogen bond O6-H···O3 1.72 Å	2.22

C=C[C@@H](N/C=C/C(N)=O)c1ccncc1:

conformer	shape	ΔE (kcal/mol)
1	C1-C2-C3-N4 117°; C2-C3-N4-C5 -166°; C3-N4-C5-C6 -14°; C5-C6-C7-N8 178°; C6-C7-N8-H23 -17°	0.00
2	C1-C2-C3-N4 -118°; C2-C3-N4-C5 -162°; C3-N4-C5-C6 -5°; C5-C6-C7-N8 178°; C6-C7-N8-H23 173°	0.29
3	C1-C2-C3-N4 -4°; C2-C3-N4-C5 -83°; C3-N4-C5-C6 14°; C5-C6-C7-N8 179°; C6-C7-N8-H23 170°	0.68
4	C1-C2-C3-N4 123°; C2-C3-N4-C5 -72°; C3-N4-C5-C6 -8°; C5-C6-C7-N8 180°; C6-C7-N8-H23 -170°	1.64
5	C1-C2-C3-N4 122°; C2-C3-N4-C5 64°; C3-N4-C5-C6 16°; C5-C6-C7-N8 -178°; C6-C7-N8-H23 18°	1.96

C=C[C@@H](N/C=C\C(N)=O)c1ccncc1:

conformer	shape	ΔE (kcal/mol)
1	C1-C2-C3-N4 -2°; C2-C3-N4-C5 -82°; C3-N4-C5-C6 163°; C5-C6-C7-N8 -178°; C6-C7-N8-H23 -15°; hydrogen bond N4-H···O9 1.91 Å	0.00
2	C1-C2-C3-N4 -3°; C2-C3-N4-C5 -81°; C3-N4-C5-C6 162°; C5-C6-C7-N8 180°; C6-C7-N8-H23 12°; hydrogen bond N4-H···O9 1.91 Å	0.05
3	C1-C2-C3-N4 -2°; C2-C3-N4-C5 -82°; C3-N4-C5-C6 165°; C5-C6-C7-N8 179°; C6-C7-N8-H23 171°; hydrogen bond N4-H···O9 1.92 Å	0.09
4	C1-C2-C3-N4 121°; C2-C3-N4-C5 178°; C3-N4-C5-C6 165°; C5-C6-C7-N8 -179°; C6-C7-N8-H23 -172°; hydrogen bond N4-H···O9 1.92 Å	0.18
5	C1-C2-C3-N4 -3°; C2-C3-N4-C5 80°; C3-N4-C5-C6 -163°; C5-C6-C7-N8 -180°; C6-C7-N8-H23 -12°; hydrogen bond N4-H···O9 1.90 Å	0.26